Vibrations (computed, isolated molecules, harmonic):

CC(=O)NC/C=C/c1cccc(C#N)c1, C12H12N2O:

Frequencies (harmonic, cm-1): 7, 28, 45, 56, 80, 96, 133, 145, 168, 238, 279, 309, 359, 384, 418, 430, 459, 468, 515, 558, 604, 625, 640, 655, 697, 747, 805, 834, 865, 919, 931, 934, 990, 998, 1005, 1014, 1027, 1058, 1093, 1114, 1140, 1180, 1194, 1249, 1269, 1290, 1312, 1323, 1351, 1355, 1392, 1408, 1456, 1472, 1480, 1495, 1525, 1546, 1628, 1647, 1708, 1747, 2281, 3058, 3065, 3119, 3136, 3141, 3153, 3171, 3190, 3193, 3206, 3217, 3658
Zero-point energy: 565.2 kJ/mol
Entropy at 298.15 K (vibrations below 60 cm^-1 counted as 60): 516.8 J/(mol K)
Rotational constants (GHz): 1.787, 0.196, 0.185

CC(=O)NC/C=C/c1cccc(C(C)=O)c1, C13H15NO2:

Frequencies (harmonic, cm-1): 14, 21, 40, 45, 54, 83, 98, 142, 153, 176, 207, 235, 274, 300, 348, 393, 417, 425, 435, 473, 494, 539, 593, 612, 627, 634, 659, 702, 734, 802, 830, 861, 899, 932, 944, 983, 992, 998, 1003, 1014, 1027, 1047, 1058, 1092, 1100, 1123, 1140, 1192, 1218, 1255, 1282, 1305, 1317, 1323, 1346, 1357, 1390, 1395, 1407, 1466, 1473, 1479, 1480, 1488, 1494, 1524, 1548, 1631, 1646, 1707, 1746, 1746, 3047, 3058, 3065, 3118, 3119, 3137, 3145, 3147, 3166, 3166, 3186, 3190, 3199, 3210, 3656
Zero-point energy: 667.5 kJ/mol
Entropy at 298.15 K (vibrations below 60 cm^-1 counted as 60): 549.9 J/(mol K)
Rotational constants (GHz): 1.451, 0.168, 0.159